Reaction enthalpies from bond strengths (computed, isolated molecules, 298.15 K, bond dissociation enthalpies in kJ/mol, ±2 kJ/mol)

NCN1CCOC(Cc2ccccc2)C1 + chloromethane, CCl -> methane, C + NCN1CCOC(Cl)(Cc2ccccc2)C1; broken H-C in NCN1CCOC(Cc2ccccc2)C1 387.1, C-Cl in chloromethane, CCl 349.7; formed H-C in methane, C 438.0, C-Cl in NCN1CCOC(Cl)(Cc2ccccc2)C1 351.6; ΔH 736.8 - 789.6 = -52.8 kJ/mol

C=CCNC(C(=O)O)c1ccncc1 + water, O -> O=C(O)O + C=CCNCc1ccncc1; broken C-C in C=CCNC(C(=O)O)c1ccncc1 298.9, O-H in water, O 496.4; formed C-O in O=C(O)O 465.2, C-H in C=CCNCc1ccncc1 333.7; ΔH 795.3 - 798.9 = -3.6 kJ/mol

CSc1ccccc1OC(C)=O + hydrogen, [H][H] -> methane, C + CC(=O)Oc1ccccc1S; broken C-S in CSc1ccccc1OC(C)=O 283.3, H-H in hydrogen, [H][H] 435.4; formed C-H in methane, C 438.0, S-H in CC(=O)Oc1ccccc1S 337.6; ΔH 718.7 - 775.6 = -56.9 kJ/mol

C=CC1C(=O)NC1Cl + hydrogen chloride, Cl -> C=CC1(Cl)C(=O)NC1Cl + hydrogen, [H][H]; broken C-H in C=CC1C(=O)NC1Cl 355.9, Cl-H in hydrogen chloride, Cl 431.1; formed C-Cl in C=CC1(Cl)C(=O)NC1Cl 280.0, H-H in hydrogen, [H][H] 435.4; ΔH 787.0 - 715.4 = 71.6 kJ/mol